**Tautomeric equilibria, calculated (gas phase, 298.15 K, from a machine-learned potential, ±1.9 kJ/mol)**

{"tautomer_a": "CC(C)(C)C=C(O)c1cccc(CN)c1", "tautomer_b": "CC(C)(C)CC(=O)c1cccc(CN)c1", "delta_h_a_to_b_kj_per_mol": -53.9, "delta_g_a_to_b_kj_per_mol": -51.6}
{"tautomer_a": "CCC=CC=C(O)OC", "tautomer_b": "CCC=CCC(=O)OC", "delta_h_a_to_b_kj_per_mol": -84.7, "delta_g_a_to_b_kj_per_mol": -85.2}
{"tautomer_a": "N#CC(NC1CO1)=C(O)O", "tautomer_b": "N#CC(NC1CO1)C(=O)O", "delta_h_a_to_b_kj_per_mol": -39.5, "delta_g_a_to_b_kj_per_mol": -44.5}
{"tautomer_a": "CSCC(O)=NCF", "tautomer_b": "CSCC(=O)NCF", "delta_h_a_to_b_kj_per_mol": -60.8, "delta_g_a_to_b_kj_per_mol": -61.5}
{"tautomer_a": "CSC=C(O)NCF", "tautomer_b": "CSCC(=O)NCF", "delta_h_a_to_b_kj_per_mol": -86.2, "delta_g_a_to_b_kj_per_mol": -86.4}
{"tautomer_a": "CCCN(C)C(O)=CCl", "tautomer_b": "CCCN(C)C(=O)CCl", "delta_h_a_to_b_kj_per_mol": -83.8, "delta_g_a_to_b_kj_per_mol": -84.2}
{"tautomer_a": "OC(O)=CCc1ccncc1", "tautomer_b": "O=C(O)CCc1ccncc1", "delta_h_a_to_b_kj_per_mol": -107.2, "delta_g_a_to_b_kj_per_mol": -104.6}
{"tautomer_a": "C=C(O)OC1CCCC(C(=N)O)O1", "tautomer_b": "CC(=O)OC1CCCC(C(N)=O)O1", "delta_h_a_to_b_kj_per_mol": -166.3, "delta_g_a_to_b_kj_per_mol": -166.0}
{"tautomer_a": "CC(=O)OC1CCCC(C(=N)O)O1", "tautomer_b": "CC(=O)OC1CCCC(C(N)=O)O1", "delta_h_a_to_b_kj_per_mol": -63.7, "delta_g_a_to_b_kj_per_mol": -60.5}
{"tautomer_a": "C=C(O)OC1CCCC(C(N)=O)O1", "tautomer_b": "CC(=O)OC1CCCC(C(N)=O)O1", "delta_h_a_to_b_kj_per_mol": -116.4, "delta_g_a_to_b_kj_per_mol": -115.7}
{"tautomer_a": "C=C(O)OC1CCCC(=C(N)O)O1", "tautomer_b": "CC(=O)OC1CCCC(C(N)=O)O1", "delta_h_a_to_b_kj_per_mol": -204.7, "delta_g_a_to_b_kj_per_mol": -203.6}
{"tautomer_a": "O=C1CC=C(CCO)S1", "tautomer_b": "OCCc1ccc(O)s1", "delta_h_a_to_b_kj_per_mol": 23.6, "delta_g_a_to_b_kj_per_mol": 24.2}
{"tautomer_a": "CCCC(Br)C(O)=NCC", "tautomer_b": "CCCC(Br)C(=O)NCC", "delta_h_a_to_b_kj_per_mol": -63.1, "delta_g_a_to_b_kj_per_mol": -64.0}
{"tautomer_a": "CCCC(Br)=C(O)NCC", "tautomer_b": "CCCC(Br)C(=O)NCC", "delta_h_a_to_b_kj_per_mol": -107.4, "delta_g_a_to_b_kj_per_mol": -108.2}
{"tautomer_a": "CN=C(O)C(=N)C(C)O", "tautomer_b": "CNC(=O)C(N)C(C)=O", "delta_h_a_to_b_kj_per_mol": -77.8, "delta_g_a_to_b_kj_per_mol": -83.0}
{"tautomer_a": "CN=C(O)C(N)C(C)=O", "tautomer_b": "CNC(=O)C(N)C(C)=O", "delta_h_a_to_b_kj_per_mol": -56.2, "delta_g_a_to_b_kj_per_mol": -58.7}
{"tautomer_a": "C=C(O)C(N)C(=O)NC", "tautomer_b": "CNC(=O)C(N)C(C)=O", "delta_h_a_to_b_kj_per_mol": -44.8, "delta_g_a_to_b_kj_per_mol": -49.7}
{"tautomer_a": "CNC(O)=C(N)C(C)=O", "tautomer_b": "CNC(=O)C(N)C(C)=O", "delta_h_a_to_b_kj_per_mol": -23.9, "delta_g_a_to_b_kj_per_mol": -25.4}
{"tautomer_a": "C=C(O)Oc1ccc(C(=C)O)s1", "tautomer_b": "CC(=O)Oc1ccc(C(C)=O)s1", "delta_h_a_to_b_kj_per_mol": -166.2, "delta_g_a_to_b_kj_per_mol": -169.0}
{"tautomer_a": "C=C(O)c1ccc(OC(C)=O)s1", "tautomer_b": "CC(=O)Oc1ccc(C(C)=O)s1", "delta_h_a_to_b_kj_per_mol": -58.0, "delta_g_a_to_b_kj_per_mol": -59.6}
{"tautomer_a": "C=C(O)Oc1ccc(C(C)=O)s1", "tautomer_b": "CC(=O)Oc1ccc(C(C)=O)s1", "delta_h_a_to_b_kj_per_mol": -106.4, "delta_g_a_to_b_kj_per_mol": -106.8}
{"tautomer_a": "C=C(O)NCPF", "tautomer_b": "CC(=O)NCPF", "delta_h_a_to_b_kj_per_mol": -104.0, "delta_g_a_to_b_kj_per_mol": -107.5}
{"tautomer_a": "CC(O)=NCPF", "tautomer_b": "CC(=O)NCPF", "delta_h_a_to_b_kj_per_mol": -56.3, "delta_g_a_to_b_kj_per_mol": -60.5}